## Molecules in contact, computed (gas phase, best geometry found, against the relaxed molecules far apart, ±0.4 kJ/mol)

pair	binding energy (kJ/mol)
O=CC/C=C/S with fluoromethane, CF	14.5
ClCC1=CC1 with chloroform, ClC(Cl)Cl	14.6
C=CC(=C)CO with toluene, Cc1ccccc1	15.7
SC1=NOCC1 with bromomethane, CBr	20.8
C#CP(C)C with acetamide, CC(N)=O	23.1
C/C=C/CO with dimethyl ether, COC	28.2
O=C1CC[C@@H]1F with acetone, CC(C)=O	29.6
N/C=N/O with acetaldehyde, CC=O	30.2
C[SiH2]O with acetaldehyde, CC=O	31.7
aniline, Nc1ccccc1 with hydrogen peroxide, OO	33.7
C=C[C@@H](C)C=O with OC=O	39.6
methylamine, CN with acetic acid, CC(=O)O	51.1